Computed conformers (isolated molecules, atoms numbered as in the SMILES, hydrogens last, from a machine-learned potential, ±0.004 eV)

O=C(c1nnon1)[C@H]1CCSCNC1:

conformer: shape | energy above the lowest (eV)
1: O1-C2-C3-N4 -18°; O1-C2-C8-C9 -8° | 0.000
2: O1-C2-C3-N4 -5°; O1-C2-C8-C9 -20° | 0.018
3: O1-C2-C3-N4 7°; O1-C2-C8-C9 -103° | 0.040
4: O1-C2-C3-N4 176°; O1-C2-C8-C9 -17° | 0.041
5: O1-C2-C3-N4 3°; O1-C2-C8-C9 108° | 0.091

NS(=O)(=O)[C@]1(B(O)O)CS[C@H](F)[C@@H]1Cl:

1: H15-N1-S2-O3 -48°; N1-S2-C5-B6 -162°; S2-C5-B6-O7 -159°; C5-B6-O7-H17 -176°; C5-B6-O8-H18 -1°; hydrogen bond O8-H···O3 1.84 Å | 0.000
2: H15-N1-S2-O3 -30°; N1-S2-C5-B6 158°; S2-C5-B6-O7 159°; C5-B6-O7-H17 177°; C5-B6-O8-H18 3°; hydrogen bond O8-H···O4 1.85 Å | 0.074
3: H15-N1-S2-O3 -49°; N1-S2-C5-B6 -96°; S2-C5-B6-O7 -9°; C5-B6-O7-H17 -1°; C5-B6-O8-H18 178°; hydrogen bond O7-H···O3 1.76 Å | 0.081
4: H15-N1-S2-O3 42°; N1-S2-C5-B6 -78°; S2-C5-B6-O7 60°; C5-B6-O7-H17 -179°; C5-B6-O8-H18 -7° | 0.193
5: H15-N1-S2-O3 -152°; N1-S2-C5-B6 158°; S2-C5-B6-O7 91°; C5-B6-O7-H17 -178°; C5-B6-O8-H18 179° | 0.327

NS(=O)(=O)[C@]1(B(O)O)CS[C@@H](F)[C@H]1Cl:

1: H15-N1-S2-O3 43°; N1-S2-C5-B6 -57°; S2-C5-B6-O7 -144°; C5-B6-O7-H17 -12°; C5-B6-O8-H18 -178°; hydrogen bond N1-H···O8 2.09 Å | 0.000
2: H15-N1-S2-O3 -17°; N1-S2-C5-B6 -66°; S2-C5-B6-O7 55°; C5-B6-O7-H17 -180°; C5-B6-O8-H18 -180° | 0.323

NS(=O)(=O)[C@]1(B(O)O)CS[C@@H](F)[C@@H]1Cl:

1: H15-N1-S2-O3 -54°; N1-S2-C5-B6 171°; S2-C5-B6-O7 56°; C5-B6-O7-H17 -12°; C5-B6-O8-H18 179°; hydrogen bond O7-H···O3 2.12 Å | 0.000
2: H15-N1-S2-O3 -156°; N1-S2-C5-B6 -76°; S2-C5-B6-O7 -124°; C5-B6-O7-H17 -15°; C5-B6-O8-H18 179° | 0.071
3: H15-N1-S2-O3 -38°; N1-S2-C5-B6 46°; S2-C5-B6-O7 -132°; C5-B6-O7-H17 -19°; C5-B6-O8-H18 2°; hydrogen bond O8-H···O4 2.01 Å | 0.130
4: H15-N1-S2-O3 116°; N1-S2-C5-B6 159°; S2-C5-B6-O7 69°; C5-B6-O7-H17 -178°; C5-B6-O8-H18 180° | 0.194
5: H15-N1-S2-O3 -1°; N1-S2-C5-B6 32°; S2-C5-B6-O7 -115°; C5-B6-O7-H17 -178°; C5-B6-O8-H18 178° | 0.234

CC(=O)C(=O)CCC(=O)[N+](=O)[O-]:

1: C1-C2-C4-O5 3°; C2-C4-C6-C7 177°; C4-C6-C7-C8 -67°; C6-C7-C8-O9 -11°; C7-C8-N10-O11 7° | 0.000
2: C1-C2-C4-O5 0°; C2-C4-C6-C7 180°; C4-C6-C7-C8 180°; C6-C7-C8-O9 0°; C7-C8-N10-O11 -180° | 0.063

NCCNC(=O)[C@H](N)c1ccc([N+](=O)[O-])cc1:

1: H18-N1-C2-C3 -74°; N1-C2-C3-N4 -58°; C2-C3-N4-C5 -128°; C3-N4-C5-O6 -7°; N4-C5-C7-N8 24° | 0.000
2: H18-N1-C2-C3 169°; N1-C2-C3-N4 -55°; C2-C3-N4-C5 -155°; C3-N4-C5-O6 5°; N4-C5-C7-N8 -147° | 0.052
3: H18-N1-C2-C3 169°; N1-C2-C3-N4 -54°; C2-C3-N4-C5 -157°; C3-N4-C5-O6 6°; N4-C5-C7-N8 -149° | 0.052
4: H18-N1-C2-C3 164°; N1-C2-C3-N4 57°; C2-C3-N4-C5 84°; C3-N4-C5-O6 5°; N4-C5-C7-N8 153° | 0.057
5: H18-N1-C2-C3 -63°; N1-C2-C3-N4 59°; C2-C3-N4-C5 -101°; C3-N4-C5-O6 1°; N4-C5-C7-N8 147° | 0.096